# Vibrations (calculated, isolated molecules, harmonic)

## C#Cc1cnccc1C(C)C, C10H11N

Frequencies (harmonic, cm-1): 2, 102, 128, 150, 218, 234, 262, 296, 306, 356, 442, 473, 522, 564, 595, 602, 624, 665, 739, 783, 815, 853, 918, 936, 954, 977, 998, 1061, 1095, 1140, 1149, 1204, 1210, 1263, 1266, 1322, 1360, 1386, 1403, 1422, 1434, 1493, 1498, 1510, 1510, 1527, 1599, 1634, 2162, 3034, 3036, 3070, 3108, 3115, 3118, 3120, 3174, 3178, 3194, 3460
Zero-point energy: 477.1 kJ/mol
Entropy at 298.15 K (vibrations below 60 cm^-1 counted as 60): 419.5 J/(mol K)
Rotational constants (GHz): 1.341, 1.086, 0.689

## C1C[C@H]2CCSC[C@]23SCC[C@H]3C1, C11H18S2

Frequencies (harmonic, cm-1): 60, 70, 137, 193, 208, 226, 237, 265, 324, 353, 367, 415, 426, 438, 487, 516, 547, 589, 677, 697, 704, 776, 794, 826, 851, 870, 890, 901, 917, 964, 971, 981, 994, 1010, 1015, 1058, 1083, 1108, 1115, 1134, 1148, 1164, 1185, 1195, 1214, 1230, 1248, 1258, 1278, 1290, 1299, 1315, 1333, 1341, 1350, 1355, 1370, 1377, 1382, 1393, 1407, 1477, 1480, 1491, 1494, 1495, 1500, 1511, 1514, 2995, 3020, 3022, 3034, 3036, 3037, 3051, 3064, 3065, 3072, 3074, 3077, 3079, 3086, 3097, 3118, 3118, 3128
Zero-point energy: 720.5 kJ/mol
Entropy at 298.15 K (vibrations below 60 cm^-1 counted as 60): 447.5 J/(mol K)
Rotational constants (GHz): 0.834, 0.657, 0.495

## C1C[C@H]2CCSC[C@]23SCC[C@@H]3C1, C11H18S2

Frequencies (harmonic, cm-1): 83, 112, 140, 194, 205, 239, 279, 324, 328, 354, 362, 386, 432, 458, 490, 521, 591, 644, 654, 706, 716, 756, 801, 814, 832, 867, 870, 894, 909, 950, 958, 970, 999, 1027, 1050, 1065, 1070, 1095, 1100, 1119, 1135, 1138, 1183, 1193, 1208, 1233, 1247, 1272, 1283, 1293, 1307, 1316, 1323, 1324, 1347, 1355, 1374, 1385, 1393, 1398, 1403, 1457, 1473, 1484, 1485, 1494, 1500, 1509, 1515, 3000, 3022, 3029, 3035, 3036, 3042, 3045, 3048, 3057, 3072, 3072, 3078, 3088, 3094, 3099, 3107, 3124, 3128
Zero-point energy: 721.1 kJ/mol
Entropy at 298.15 K (vibrations below 60 cm^-1 counted as 60): 437.5 J/(mol K)
Rotational constants (GHz): 0.896, 0.614, 0.490

## C[C@H](O)CCC(C)(C)C, C8H18O

Frequencies (harmonic, cm-1): 30, 75, 126, 132, 234, 240, 247, 268, 275, 280, 293, 336, 367, 408, 423, 456, 496, 510, 759, 776, 863, 935, 946, 950, 954, 959, 963, 1036, 1042, 1081, 1096, 1125, 1147, 1186, 1239, 1274, 1292, 1309, 1314, 1352, 1379, 1399, 1400, 1402, 1412, 1429, 1438, 1478, 1487, 1491, 1493, 1497, 1500, 1505, 1514, 1515, 1525, 2984, 3007, 3020, 3023, 3028, 3031, 3038, 3068, 3089, 3094, 3096, 3100, 3102, 3106, 3106, 3109, 3122, 3844
Zero-point energy: 655.7 kJ/mol
Entropy at 298.15 K (vibrations below 60 cm^-1 counted as 60): 437.7 J/(mol K)
Rotational constants (GHz): 2.950, 0.743, 0.699

## C[S@](=O)C(=O)CCC(N)=O, C5H9NO3S

Frequencies (harmonic, cm-1): 28, 52, 74, 98, 164, 202, 223, 238, 252, 290, 319, 370, 412, 485, 498, 520, 608, 629, 683, 728, 798, 920, 958, 983, 988, 1001, 1068, 1101, 1123, 1201, 1243, 1305, 1331, 1386, 1431, 1450, 1457, 1466, 1469, 1633, 1764, 1784, 3051, 3056, 3062, 3104, 3122, 3163, 3168, 3608, 3746
Zero-point energy: 381.7 kJ/mol
Entropy at 298.15 K (vibrations below 60 cm^-1 counted as 60): 448.8 J/(mol K)
Rotational constants (GHz): 2.221, 0.683, 0.650

## CCC[C@H](C=O)C(C)C, C8H16O

Frequencies (harmonic, cm-1): 68, 78, 81, 98, 154, 224, 238, 244, 255, 278, 300, 344, 391, 442, 544, 661, 754, 804, 866, 902, 920, 932, 970, 992, 996, 1049, 1077, 1085, 1141, 1161, 1200, 1217, 1265, 1271, 1318, 1339, 1352, 1373, 1393, 1405, 1410, 1417, 1427, 1434, 1483, 1493, 1500, 1506, 1508, 1512, 1515, 1518, 1777, 2898, 2994, 3004, 3026, 3033, 3034, 3036, 3041, 3072, 3091, 3109, 3110, 3111, 3114, 3115, 3116
Zero-point energy: 595.7 kJ/mol
Entropy at 298.15 K (vibrations below 60 cm^-1 counted as 60): 436.8 J/(mol K)
Rotational constants (GHz): 1.940, 1.056, 0.818